Computed electron affinities of radicals (isolated molecules, 298.15 K, ±0.5 kcal/mol):

radical: anion, electron affinity (kcal/mol)
[CH2]C(=O)C1CCN(N)CC1: [CH2-]C(=O)C1CCN(N)CC1, 45.9
CC(=O)[C]1CCN(N)CC1: CC(=O)[C-]1CCN(N)CC1, 38.0
CC(=O)C1CCN([NH])CC1: CC(=O)C1CCN([NH-])CC1, 8.1
[CH2]C(=O)C1CCN([N+](=O)[O-])CC1: [CH2-]C(=O)C1CCN([N+](=O)[O-])CC1, 55.1
CC(=O)[C]1CCN([N+](=O)[O-])CC1: CC(=O)[C-]1CCN([N+](=O)[O-])CC1, 48.6